A distorted molecule: calculated positions (Å) and forces (kJ/mol/Å, ±0.9); atoms in the order of the SMILES, hydrogens last

## CC#C/C=N/C[SiH3]

Energy above the relaxed shape: 117.3 kJ/mol

atom  x (Å)   y (Å)   z (Å)   Fx (kJ/mol/Å)  Fy (kJ/mol/Å)  Fz (kJ/mol/Å)
C1    -2.137  3.405   0.622   139.8          109.9          72.9
C2    -1.104  2.406   0.379   329.6          -523.7         -113.2
C3    -0.341  1.384   0.181   -525.9         660.8          132.9
C4    0.539   0.359   -0.106  127.8          553.1          -429.0
N5    0.560   -0.639  0.519   174.7          -900.7         395.1
C6    1.660   -1.715  0.119   -244.2         167.3          -92.5
Si7   0.700   -3.203  -0.690  -32.1          178.6          -36.1
H8    -2.981  3.308   -0.041  -23.7          -6.7           -3.5
H9    -2.400  3.389   1.685   -37.1          -19.9          -32.1
H10   -1.652  4.399   0.495   -55.7          -45.5          -19.7
H11   1.241   0.604   -0.901  32.6           -9.2           -41.3
H12   2.079   -2.069  1.037   58.5           10.8           42.5
H13   2.361   -1.186  -0.585  -27.0          -80.1          72.9
H14   -0.054  -2.583  -1.900  58.7           -68.2          80.3
H15   1.709   -4.188  -1.082  -2.9           -26.1          -12.6
H16   -0.300  -3.737  0.272   26.7           -0.6           -16.5

Bond to hydrogen, length, relaxed length, force on H away from its neighbour:
C1–H8 1.078 1.089 21.3
C1–H9 1.095 1.088 -22.0
C1–H10 1.113 1.087 -62.6
C4–H11 1.089 1.094 49.1
C6–H12 1.069 1.091 55.8
C6–H13 1.126 1.099 -100.1
Si7–H14 1.555 1.475 -118.2
Si7–H15 1.464 1.477 18.9
Si7–H16 1.487 1.474 -28.4